# Geometry and vibrations (calculated, isolated molecules, Å, at the energy minimum)

## C=C[C@@H]1[C@@H]2[C@H](B(O)O)[C@H]12, C6H9BO2

18
C6H9BO2
H 1.3785 -0.5050 2.6132
C -0.7512 -0.2961 -1.1114
H -2.5470 0.8086 -0.1570
H 0.7505 -3.1212 -0.0816
C -0.3871 1.4513 0.3521
H -0.6851 2.4606 0.6253
C -0.4989 1.1889 -1.1261
H 1.8034 -0.3087 -1.4918
H -0.3852 -0.6628 2.0675
O 1.6623 -1.1823 -1.1231
C 0.7086 0.9076 1.2005
H -0.7459 1.9011 -1.8929
C -1.4931 0.5976 -0.1595
C 0.5604 -0.1405 2.0091
B 0.3585 -1.3541 -0.7523
O -0.0045 -2.5386 -0.1886
H 1.6629 1.4209 1.1494
H -1.3873 -0.6272 -1.9327

Vibrational wavenumbers, cm⁻¹: 82, 105, 127, 153, 220, 289, 392, 410, 509, 543, 573, 595, 621, 650, 721, 728, 811, 905, 930, 933, 951, 961, 1013, 1020, 1022, 1041, 1077, 1117, 1170, 1195, 1201, 1297, 1313, 1337, 1406, 1426, 1456, 1490, 1686, 3081, 3109, 3142, 3153, 3242, 3244, 3257, 3855, 3864
Zero-point energy: 90.7 kcal/mol
Entropy at 298.15 K (vibrations below 60 cm^-1 counted as 60): 386.2 J/(mol K)
Rotational constants (GHz): 2.242, 1.547, 1.257

## C=CC[C@H]1[C@@H]2[C@@H](OC(C)=O)[C@H]12, C9H12O2

23
C9H12O2
H -1.5579 -1.1977 -2.2127
H -0.6994 -4.1027 -1.7682
H 1.8491 -0.7496 1.0900
C -0.1631 -0.1967 0.0248
O 0.6599 1.7354 1.3054
O -0.7995 3.1385 0.3206
H 0.8557 -0.5829 -1.9042
C -0.1498 2.8199 1.2793
H 0.4328 -2.8356 0.1459
C 0.6691 -1.0013 -0.9162
H -0.4908 2.8863 3.3762
H 1.4426 -2.9572 -1.2728
H -2.3784 -2.7356 -2.8253
C 1.3196 -0.3362 0.2508
H 0.8843 1.6285 -0.7695
C 0.5258 -2.4999 -0.8917
H -0.9836 -0.4848 0.6569
C -1.5719 -2.2774 -2.2719
C 0.7085 1.0026 0.0986
H 0.9153 3.7952 2.8450
C -0.1113 3.5398 2.5932
H -0.7191 4.4348 2.5296
C -0.6381 -3.0234 -1.6839

Vibrational wavenumbers, cm⁻¹: 35, 49, 67, 83, 133, 145, 162, 235, 276, 337, 410, 436, 510, 554, 591, 608, 636, 685, 823, 884, 894, 913, 938, 946, 952, 998, 1024, 1041, 1064, 1072, 1083, 1104, 1108, 1128, 1155, 1170, 1236, 1270, 1284, 1316, 1329, 1362, 1406, 1429, 1453, 1459, 1481, 1481, 1488, 1693, 1812, 3019, 3054, 3067, 3076, 3134, 3142, 3146, 3157, 3183, 3241, 3254, 3265
Zero-point energy: 119.3 kcal/mol
Entropy at 298.15 K (vibrations below 60 cm^-1 counted as 60): 451.4 J/(mol K)
Rotational constants (GHz): 3.076, 0.473, 0.434